# Enthalpies of isomers, calculated (gas phase, 298.15 K)

## C14H15NOS2 (±0.8 kcal/mol)

| isomer | relative enthalpy (kcal/mol) |
| --- | --- |
| Nc1ccc(CSSCOc2ccccc2)cc1 | 0.0 |
| CCOc1cccc(SC[C@@H]2Cc3cnsc32)c1 | 43.4 |

## C9H15N3 (±0.5 kcal/mol)

| isomer | relative enthalpy (kcal/mol) |
| --- | --- |
| CC(C)c1ccc(N(C)C)nn1 | 27.7 |
| CN(c1cccnn1)C(C)(C)C | 32.6 |
| CC(C)c1nccc(N(C)C)n1 | 0.0 |
| CC(C)(C)c1ccc(CN)nn1 | 21.2 |

## C7H9BrO (±0.19 kcal/mol)

| isomer | relative enthalpy (kcal/mol) |
| --- | --- |
| C#C[C@@H](Br)CC[C@@H]1CO1 | 0.0 |
| C#C[C@@H](Br)CC[C@H]1CO1 | 0.0 |

## C4H8BFO2 (±0.18 kcal/mol)

| isomer | relative enthalpy (kcal/mol) |
| --- | --- |
| OB(O)/C=C/CCF | 0.6 |
| OB(O)/C=C\CCF | 0.0 |

## C5H7BrO3S (±0.2 kcal/mol)

| isomer | relative enthalpy (kcal/mol) |
| --- | --- |
| C[S@@](=O)[C@@H]1C(=O)OC[C@H]1Br | 0.0 |
| C[S@@](=O)[C@H]1C(=O)OC[C@H]1Br | 2.2 |
| C[S@@](=O)[C@H]1C(=O)OC[C@@H]1Br | 0.4 |
| C[S@@](=O)[C@@H]1C(=O)OC[C@@H]1Br | 1.7 |

## C9H12N4 (±0.6 kcal/mol)

| isomer | relative enthalpy (kcal/mol) |
| --- | --- |
| N#C[C@@](N)(CN)c1ccc(N)cc1 | 10.6 |
| NCc1ccc2nc(CN)[nH]c2c1 | 0.0 |
| N#CC(N)(N)Cc1ccc(N)cc1 | 8.6 |

## C7H13NO3 (±0.2 kcal/mol)

| isomer | relative enthalpy (kcal/mol) |
| --- | --- |
| CN(C)[C@@H]1C[C@H](CO)C(=O)O1 | 0.3 |
| CN(C)[C@@H]1C[C@@H](CO)C(=O)O1 | 0.0 |

## C9H12O4 (±0.6 kcal/mol)

| isomer | relative enthalpy (kcal/mol) |
| --- | --- |
| COC(=O)[C@@H]1C[C@@H](C2CC2)OC1=O | 8.5 |
| CC(=O)O[C@@H]1C[C@H](C2CC2)OC1=O | 6.5 |
| COC(=O)[C@@H]1C[C@H](C=O)CCC1=O | 0.0 |